Calculated positions (pm) and forces (nN, ±0.014), one bond to hydrogen stretched or pressed. Atoms in the order of the SMILES, hydrogens last

molecule	bond	relaxed length (pm)	length (pm)	force on H, away from its neighbour (nN)	energy above the relaxed shape (zJ)
CC(=O)CCCO	C6–H16	109.5	142.3	-6.673	151
C=C[C@H](N/C=C/c1ccc(C#N)cc1)C1CC1	C9–H26	108.0	95.1	10.715	61

CC(=O)CCCO:

atom	x (pm)	y (pm)	z (pm)	Fx (nN)	Fy (nN)	Fz (nN)
C1	-155.1	-41.6	-192.4	-0.033	0.007	0.026
C2	-110.7	-6.4	-53.0	-0.003	-0.007	-0.106
O3	-174.6	-40.3	44.4	0.006	-0.024	0.063
C4	16.7	74.7	-42.4	0.046	-0.176	0.043
C5	70.8	87.3	99.3	0.043	0.132	0.567
C6	149.8	-34.9	142.9	0.862	-0.194	5.035
O7	80.4	-156.6	121.2	0.552	0.778	0.321
H8	-147.2	44.4	-258.6	0.001	0.015	-0.015
H9	-88.7	-118.9	-231.4	0.015	-0.011	0.006
H10	-256.9	-79.2	-190.7	0.012	-0.001	-0.006
H11	-7.0	173.0	-83.8	0.023	0.064	0.011
H12	91.0	30.9	-109.5	0.000	-0.005	-0.042
H13	-12.7	103.8	167.6	0.016	0.010	-0.032
H14	136.0	174.5	106.6	-0.007	-0.078	0.015
H15	241.6	-42.8	84.7	0.148	-0.036	0.523
H16	186.8	-21.5	279.7	-1.639	-0.502	-6.451
H17	-11.2	-143.2	147.3	-0.045	0.031	0.039

C=C[C@H](N/C=C/c1ccc(C#N)cc1)C1CC1:

atom	x (pm)	y (pm)	z (pm)	Fx (nN)	Fy (nN)	Fz (nN)
C1	224.7	122.9	193.4	0.033	-0.014	-0.042
C2	129.0	38.5	231.0	-0.023	-0.018	0.011
C3	107.5	-96.7	168.7	-0.021	0.022	0.019
N4	-33.4	-121.2	142.1	0.050	-0.052	0.040
C5	-98.2	-62.8	36.0	-0.022	0.048	-0.037
C6	-52.5	38.7	-39.9	0.018	-0.027	0.029
C7	-127.1	100.9	-148.6	-0.006	-0.024	0.012
C8	-63.4	198.4	-226.6	-0.099	-0.105	0.077
C9	-128.1	261.1	-331.8	-4.949	-7.189	5.625
C10	-260.0	227.4	-362.0	-0.006	-0.120	0.116
C11	-328.0	291.6	-470.5	-0.004	0.015	-0.024
N12	-383.1	343.4	-558.3	0.018	-0.017	0.027
C13	-325.7	130.7	-285.3	-0.084	-0.007	-0.003
C14	-260.2	69.1	-180.2	0.002	-0.006	-0.008
C15	157.4	-205.2	260.8	0.037	-0.045	-0.037
C16	301.0	-246.4	253.0	-0.078	-0.006	0.008
C17	193.8	-338.8	201.7	0.015	0.037	0.049
H18	290.2	99.8	110.3	-0.022	0.011	0.020
H19	240.2	217.0	244.1	-0.001	0.017	0.011
H20	63.1	62.9	313.6	0.006	-0.007	0.000
H21	164.8	-101.6	75.0	0.009	-0.003	-0.010
H22	-62.7	-215.2	162.8	0.002	0.031	-0.009
H23	-196.1	-105.0	17.8	-0.019	-0.010	-0.006
H24	45.6	79.9	-20.4	0.005	0.001	0.005
H25	38.9	225.1	-203.7	0.001	0.009	-0.016
H26	-83.3	327.0	-383.7	5.069	7.426	-5.829
H27	-428.2	105.1	-308.2	0.031	0.000	0.011
H28	-314.1	-4.1	-121.8	0.015	0.022	-0.012
H29	111.6	-205.5	358.9	0.001	0.004	0.009
H30	351.0	-272.7	344.9	0.016	-0.009	0.012
H31	362.9	-196.2	180.2	0.021	0.014	-0.023
H32	184.5	-349.5	94.6	-0.006	-0.005	-0.017
H33	172.0	-427.8	258.7	-0.005	0.003	-0.007